Enthalpies of isomers of C13H13NO, computed (isolated molecules, 298.15 K, machine-learned potential, ±0.011 eV)

isomer: relative enthalpy (eV)
C=CC/C=C\[C@@H](O)c1ccc(C#N)cc1: 0.043
C=CC/C=C/[C@@H](O)c1ccc(C#N)cc1: 0.000